Conformers, calculated (gas phase, atoms numbered as in the SMILES, hydrogens last, machine-learned potential, ±0.004 eV)

**CC(=O)OCSC(=O)CCF**

| conformer | shape | ΔE (eV) |
| --- | --- | --- |
| 1 | C1-C2-O4-C5 178°; C2-O4-C5-S6 -76°; O4-C5-S6-C7 -89°; C5-S6-C7-O8 -2°; S6-C7-C9-C10 176° | 0.000 |
| 2 | C1-C2-O4-C5 177°; C2-O4-C5-S6 -178°; O4-C5-S6-C7 83°; C5-S6-C7-O8 3°; S6-C7-C9-C10 -142° | 0.052 |
| 3 | C1-C2-O4-C5 176°; C2-O4-C5-S6 -173°; O4-C5-S6-C7 83°; C5-S6-C7-O8 0°; S6-C7-C9-C10 139° | 0.057 |
| 4 | C1-C2-O4-C5 177°; C2-O4-C5-S6 -177°; O4-C5-S6-C7 82°; C5-S6-C7-O8 5°; S6-C7-C9-C10 71° | 0.104 |
| 5 | C1-C2-O4-C5 178°; C2-O4-C5-S6 177°; O4-C5-S6-C7 176°; C5-S6-C7-O8 -2°; S6-C7-C9-C10 137° | 0.154 |

**O/N=C/OC[C@H]1CCN[C@H]1OC(F)(F)F**

| conformer | shape | ΔE (eV) |
| --- | --- | --- |
| 1 | H16-O1-N2-C3 -179°; N2-C3-O4-C5 1°; C3-O4-C5-C6 -81°; O4-C5-C6-C7 -178°; N9-C10-O11-C12 -89° | 0.000 |
| 2 | H16-O1-N2-C3 178°; N2-C3-O4-C5 2°; C3-O4-C5-C6 177°; O4-C5-C6-C7 180°; N9-C10-O11-C12 -93° | 0.054 |
| 3 | H16-O1-N2-C3 -180°; N2-C3-O4-C5 0°; C3-O4-C5-C6 -180°; O4-C5-C6-C7 69°; N9-C10-O11-C12 -92° | 0.069 |
| 4 | H16-O1-N2-C3 -178°; N2-C3-O4-C5 -1°; C3-O4-C5-C6 -179°; O4-C5-C6-C7 -49°; N9-C10-O11-C12 -128° | 0.114 |
| 5 | H16-O1-N2-C3 179°; N2-C3-O4-C5 0°; C3-O4-C5-C6 -180°; O4-C5-C6-C7 63°; N9-C10-O11-C12 -149° | 0.194 |

**C=CCO/C=C/S(C)(=O)=O**

| conformer | shape | ΔE (eV) |
| --- | --- | --- |
| 1 | C1-C2-C3-O4 -125°; C2-C3-O4-C5 -179°; C3-O4-C5-C6 0°; C5-C6-S7-C8 -109° | 0.000 |
| 2 | C1-C2-C3-O4 0°; C2-C3-O4-C5 -180°; C3-O4-C5-C6 0°; C5-C6-S7-C8 -111° | 0.002 |
| 3 | C1-C2-C3-O4 -121°; C2-C3-O4-C5 -81°; C3-O4-C5-C6 1°; C5-C6-S7-C8 -110° | 0.043 |

**C=C[C@H](S/C=C\Cc1ccccc1)C(F)F**

| conformer | shape | ΔE (eV) |
| --- | --- | --- |
| 1 | C1-C2-C3-S4 -114°; C2-C3-S4-C5 170°; C3-S4-C5-C6 132°; C5-C6-C7-C8 -113°; C6-C7-C8-C9 88° | 0.000 |
| 2 | C1-C2-C3-S4 -117°; C2-C3-S4-C5 168°; C3-S4-C5-C6 130°; C5-C6-C7-C8 -110°; C6-C7-C8-C9 -87° | 0.000 |
| 3 | C1-C2-C3-S4 -6°; C2-C3-S4-C5 153°; C3-S4-C5-C6 -149°; C5-C6-C7-C8 126°; C6-C7-C8-C9 -69° | 0.032 |
| 4 | C1-C2-C3-S4 -104°; C2-C3-S4-C5 75°; C3-S4-C5-C6 -122°; C5-C6-C7-C8 90°; C6-C7-C8-C9 63° | 0.036 |
| 5 | C1-C2-C3-S4 -120°; C2-C3-S4-C5 68°; C3-S4-C5-C6 -176°; C5-C6-C7-C8 -110°; C6-C7-C8-C9 -102° | 0.054 |